Reaction thermochemistry, computed (isolated molecules, 298.15 K, ±2 to 5 kJ/mol):

{"reaction": "CC=CCO[N+](=O)[O-] + O = CCC(O)CO[N+](=O)[O-]", "type": "addition of water to the C=C bond", "delta_h_kj_per_mol": -44}
{"reaction": "CC=CCO[N+](=O)[O-] + BrBr = CC(Br)C(Br)CO[N+](=O)[O-]", "type": "addition of bromine to the C=C bond", "delta_h_kj_per_mol": -113}
{"reaction": "CC=CCO[N+](=O)[O-] + O = CC=CCO + O[N+](=O)[O-]", "type": "hydrolysis of the nitrate", "delta_h_kj_per_mol": 25}
{"reaction": "CC=CCO[N+](=O)[O-] + ClCl = CC=CC(Cl)O[N+](=O)[O-] + Cl", "type": "chlorination of a saturated carbon", "delta_h_kj_per_mol": -120}
{"reaction": "CCCC(O)CC#N + ClCl = CCCC(O)C(Cl)C#N + Cl", "type": "chlorination of a saturated carbon", "delta_h_kj_per_mol": -98}
{"reaction": "CCCC(O)CC#N + ClCl = CCC(Cl)C(O)CC#N + Cl", "type": "chlorination of a saturated carbon", "delta_h_kj_per_mol": -127}
{"reaction": "CCCC(O)CC#N + O = CCCC(O)CC(N)=O", "type": "addition of water to the C≡N bond", "delta_h_kj_per_mol": -77}
{"reaction": "CCCC(O)CC#N = CCC=CCC#N + O", "type": "loss of water", "delta_h_kj_per_mol": 47}
{"reaction": "NCn1cccn1 + O[N+](=O)[O-] = NCn1nccc1[N+](=O)[O-] + O", "type": "nitration of the aromatic ring with nitric acid", "delta_h_kj_per_mol": -108}
{"reaction": "NCn1cccn1 + ClCl = NC(Cl)n1cccn1 + Cl", "type": "chlorination of a saturated carbon", "delta_h_kj_per_mol": -128}
{"reaction": "NCn1cccn1 + O[N+](=O)[O-] = NCn1cc([N+](=O)[O-])cn1 + O", "type": "nitration of the aromatic ring with nitric acid", "delta_h_kj_per_mol": -118}
{"reaction": "NCc1nc2ccc(N)cc2[nH]1 + C = CN + Cc1nc2ccc(N)cc2[nH]1", "type": "exchange of groups with methane", "delta_h_kj_per_mol": 23}
{"reaction": "NCc1nc2ccc(N)cc2[nH]1 + ClCl = NCc1nc2ccc(N)c(Cl)c2[nH]1 + Cl", "type": "chlorination of the aromatic ring", "delta_h_kj_per_mol": -130}
{"reaction": "NCc1nc2ccc(N)cc2[nH]1 + ClCl = NCc1nc2c(Cl)cc(N)cc2[nH]1 + Cl", "type": "chlorination of the aromatic ring", "delta_h_kj_per_mol": -120}
{"reaction": "NCc1nc2ccc(N)cc2[nH]1 + O[N+](=O)[O-] = NCc1nc2cc([N+](=O)[O-])c(N)cc2[nH]1 + O", "type": "nitration of the aromatic ring with nitric acid", "delta_h_kj_per_mol": -135}
{"reaction": "Nc1nc(C(F)C(O)C=O)c(OC(F)(F)F)n1C(F)(F)F + CN = CN=CC(O)C(F)c1nc(N)n(C(F)(F)F)c1OC(F)(F)F + O", "type": "imine formation with methylamine", "delta_h_kj_per_mol": -27}
{"reaction": "Nc1nc(C(F)C(O)C=O)c(OC(F)(F)F)n1C(F)(F)F = Nc1nc(C(F)=CC=O)c(OC(F)(F)F)n1C(F)(F)F + O", "type": "loss of water", "delta_h_kj_per_mol": 29}
{"reaction": "Nc1nc(C(F)C(O)C=O)c(OC(F)(F)F)n1C(F)(F)F + NO = Nc1nc(C(F)C(O)C=NO)c(OC(F)(F)F)n1C(F)(F)F + O", "type": "oxime formation", "delta_h_kj_per_mol": -51}
{"reaction": "Nc1nc(C(F)C(O)C=O)c(OC(F)(F)F)n1C(F)(F)F + C = Cc1nc(N)n(C(F)(F)F)c1OC(F)(F)F + O=CC(O)CF", "type": "exchange of groups with methane", "delta_h_kj_per_mol": 20}
{"reaction": "NC(=O)CC(CCO)=NO + [H][H] = NC(=O)CC(CCO)NO", "type": "hydrogenation of the C=N bond", "delta_h_kj_per_mol": -48}
{"reaction": "NC(=O)CC(CCO)=NO + ClCl = NC(=O)CC(CC(O)Cl)=NO + Cl", "type": "chlorination of a saturated carbon", "delta_h_kj_per_mol": -137}
{"reaction": "NC(=O)CC(CCO)=NO + ClCl = NC(=O)C(Cl)C(CCO)=NO + Cl", "type": "chlorination of a saturated carbon", "delta_h_kj_per_mol": -106}
{"reaction": "NC(=O)CC(CCO)=NO = NC(=O)CC(CC=O)=NO + [H][H]", "type": "loss of hydrogen from the alcohol", "delta_h_kj_per_mol": 87}
{"reaction": "CC(C)N1CCC([N+](=O)[O-])C1 + C = CC + CCN1CCC([N+](=O)[O-])C1", "type": "exchange of groups with methane", "delta_h_kj_per_mol": 20}
{"reaction": "CC(C)N1CCC([N+](=O)[O-])C1 + 3 [H][H] = CC(C)N1CCC(N)C1 + 2 O", "type": "reduction of the nitro group with hydrogen", "delta_h_kj_per_mol": -431}
{"reaction": "CC(C)N1CCC([N+](=O)[O-])C1 + ClCl = CC(C)N1CCC([N+](=O)[O-])C1Cl + Cl", "type": "chlorination of a saturated carbon", "delta_h_kj_per_mol": -150}
{"reaction": "CC(C)N1CCC([N+](=O)[O-])C1 + ClCl = CC(C)N1CC([N+](=O)[O-])CC1Cl + Cl", "type": "chlorination of a saturated carbon", "delta_h_kj_per_mol": -150}
{"reaction": "C=CCNC(=O)COS(C)(=O)=O + ClCl = C=CCNC(=O)C(Cl)OS(C)(=O)=O + Cl", "type": "chlorination of a saturated carbon", "delta_h_kj_per_mol": -111}
{"reaction": "C=CCNC(=O)COS(C)(=O)=O + C = C=CCNC(C)=O + COS(C)(=O)=O", "type": "exchange of groups with methane", "delta_h_kj_per_mol": 18}
{"reaction": "C=CCNC(=O)COS(C)(=O)=O + Br = CC(Br)CNC(=O)COS(C)(=O)=O", "type": "addition of hydrogen bromide to the C=C bond", "delta_h_kj_per_mol": -88}
{"reaction": "C=CCNC(=O)COS(C)(=O)=O + Br = CS(=O)(=O)OCC(=O)NCCCBr", "type": "addition of hydrogen bromide to the C=C bond", "delta_h_kj_per_mol": -76}
{"reaction": "C=CC1CC(N)CO1 + ClCl = C=CC1CC(N)C(Cl)O1 + Cl", "type": "chlorination of a saturated carbon", "delta_h_kj_per_mol": -151}
{"reaction": "C=CC1CC(N)CO1 + Cl = CC(Cl)C1CC(N)CO1", "type": "addition of hydrogen chloride to the C=C bond", "delta_h_kj_per_mol": -79}
{"reaction": "C=CC1CC(N)CO1 + O = NC1COC(CCO)C1", "type": "addition of water to the C=C bond", "delta_h_kj_per_mol": -48}
{"reaction": "C=CC1CC(N)CO1 + Cl = NC1COC(CCCl)C1", "type": "addition of hydrogen chloride to the C=C bond", "delta_h_kj_per_mol": -67}
{"reaction": "O=C(O)CC1=CC1C(F)(F)F + Br = O=C(O)CC1(Br)CC1C(F)(F)F", "type": "addition of hydrogen bromide to the C=C bond", "delta_h_kj_per_mol": -145}
{"reaction": "O=C(O)CC1=CC1C(F)(F)F + CN = CNC(=O)CC1=CC1C(F)(F)F + O", "type": "condensation of the acid with methylamine", "delta_h_kj_per_mol": -31}
{"reaction": "O=C(O)CC1=CC1C(F)(F)F + ClCl = O=C(O)CC1=CC1(Cl)C(F)(F)F + Cl", "type": "chlorination of a saturated carbon", "delta_h_kj_per_mol": -124}
{"reaction": "O=C(O)CC1=CC1C(F)(F)F + C = CC(=O)O + CC1=CC1C(F)(F)F", "type": "exchange of groups with methane", "delta_h_kj_per_mol": -1}
{"reaction": "NCCC(=O)c1cccc(N)c1 + O[N+](=O)[O-] = NCCC(=O)c1cccc(N)c1[N+](=O)[O-] + O", "type": "nitration of the aromatic ring with nitric acid", "delta_h_kj_per_mol": -109}
{"reaction": "NCCC(=O)c1cccc(N)c1 + NO = NCCC(=NO)c1cccc(N)c1 + O", "type": "oxime formation", "delta_h_kj_per_mol": -35}
{"reaction": "NCCC(=O)c1cccc(N)c1 + C#N = N#CC(O)(CCN)c1cccc(N)c1", "type": "addition of hydrogen cyanide to the carbonyl group", "delta_h_kj_per_mol": -47}
{"reaction": "NCCC(=O)c1cccc(N)c1 + [H][H] = NCCC(O)c1cccc(N)c1", "type": "hydrogenation of the C=O bond", "delta_h_kj_per_mol": -57}
{"reaction": "CC(=O)NCOC(=O)NCF + O = CC(=O)NCOC(=O)O + NCF", "type": "hydrolysis of the C(=O)-N bond", "delta_h_kj_per_mol": 31}
{"reaction": "CC(=O)NCOC(=O)NCF + O = CC(=O)O + NCOC(=O)NCF", "type": "hydrolysis of the C(=O)-N bond", "delta_h_kj_per_mol": 16}
{"reaction": "CC(=O)NCOC(=O)NCF + ClCl = CC(=O)NC(Cl)OC(=O)NCF + Cl", "type": "chlorination of a saturated carbon", "delta_h_kj_per_mol": -106}
{"reaction": "CC(=O)NCOC(=O)NCF + O = CC(=O)NCO + O=C(O)NCF", "type": "hydrolysis of the C(=O)-O bond", "delta_h_kj_per_mol": 12}